**Reaction enthalpies from bond strengths, calculated (isolated molecules, 298.15 K, bond dissociation enthalpies in kJ/mol, ±1.9 kJ/mol)**

CC#CC(C)=C=O + hydrogen fluoride (F) -> CC#CF + CC=C=O
Broken: C-C in CC#CC(C)=C=O 523.7, F-H in hydrogen fluoride (F) 570.3
Formed: C-F in CC#CF 538.1, C-H in CC=C=O 421.3
ΔH = 1094.0 - 959.4 = 134.6 kJ/mol

CC#CCC(N)=C=O + hydrogen ([H][H]) -> propyne (C#CC) + CC(N)=C=O
Broken: C-C in CC#CCC(N)=C=O 420.1, H-H in hydrogen ([H][H]) 435.4
Formed: C-H in propyne (C#CC) 558.1, C-H in CC(N)=C=O 330.0
ΔH = 855.5 - 888.1 = -32.6 kJ/mol

CC#CCC=C=O + water (O) -> CC#CO + CC=C=O
Broken: C-C in CC#CCC=C=O 465.3, O-H in water (O) 496.4
Formed: C-O in CC#CO 504.0, C-H in CC=C=O 377.0
ΔH = 961.7 - 881.0 = 80.7 kJ/mol

CC(=C=O)C#N + methane (C) -> acetonitrile (CC#N) + CC=C=O
Broken: C-C in CC(=C=O)C#N 500.0, C-H in methane (C) 438.0
Formed: C-C in acetonitrile (CC#N) 511.7, C-H in CC=C=O 421.3
ΔH = 938.0 - 933.0 = 5.0 kJ/mol

CC(=C=O)C(=O)O + hydrogen bromide (Br) -> O=C=C(CBr)C(=O)O + hydrogen ([H][H])
Broken: C-H in CC(=C=O)C(=O)O 390.9, Br-H in hydrogen bromide (Br) 364.7
Formed: C-Br in O=C=C(CBr)C(=O)O 255.6, H-H in hydrogen ([H][H]) 435.4
ΔH = 755.6 - 691.0 = 64.6 kJ/mol

CC(=C=O)C(C)C + hydrogen peroxide (OO) -> methanol (CO) + CC(=C=O)C(C)O
Broken: C-C in CC(=C=O)C(C)C 325.2, O-O in hydrogen peroxide (OO) 209.5
Formed: C-O in methanol (CO) 384.1, C-O in CC(=C=O)C(C)O 357.3
ΔH = 534.7 - 741.4 = -206.7 kJ/mol

CC(=C=O)C(F)F + hydrogen fluoride (F) -> fluoroform (FC(F)F) + CC=C=O
Broken: C-C in CC(=C=O)C(F)F 392.7, F-H in hydrogen fluoride (F) 570.3
Formed: C-F in fluoroform (FC(F)F) 533.6, C-H in CC=C=O 421.3
ΔH = 963.0 - 954.9 = 8.1 kJ/mol

CC(=C=O)C(N)=O + methane (C) -> ethane (CC) + NC(=O)C=C=O
Broken: C-C in CC(=C=O)C(N)=O 396.4, C-H in methane (C) 438.0
Formed: C-C in ethane (CC) 376.5, C-H in NC(=O)C=C=O 444.7
ΔH = 834.4 - 821.2 = 13.2 kJ/mol

CC(=C=O)C=O + methane (C) -> CC(C)=C=O + formaldehyde (C=O)
Broken: C-C in CC(=C=O)C=O 379.3, C-H in methane (C) 438.0
Formed: C-C in CC(C)=C=O 373.4, C-H in formaldehyde (C=O) 368.5
ΔH = 817.3 - 741.9 = 75.4 kJ/mol

CC(=C=O)CC#N + hydrogen ([H][H]) -> hydrogen cyanide (C#N) + CC(C)=C=O
Broken: C-C in CC(=C=O)CC#N 448.8, H-H in hydrogen ([H][H]) 435.4
Formed: C-H in hydrogen cyanide (C#N) 528.3, C-H in CC(C)=C=O 376.1
ΔH = 884.2 - 904.4 = -20.2 kJ/mol